## Conformers, computed (isolated molecules, atoms numbered as in the SMILES, hydrogens last, from a machine-learned potential, ±0.004 eV)

### CC(C)(C)C(=O)C(=O)C1CC1

conformer: shape | ΔE (eV)
1: C1-C2-C5-O6 114°; C2-C5-C7-O8 12°; C5-C7-C9-C10 -148° | 0.000
2: C1-C2-C5-O6 25°; C2-C5-C7-O8 -55°; C5-C7-C9-C10 -27° | 0.090

### CC(C)(C)C(=O)C(=O)CC#N

1: C1-C2-C5-O6 0°; C2-C5-C7-O8 0°; C5-C7-C9-C10 -180° | 0.000
2: C1-C2-C5-O6 15°; C2-C5-C7-O8 -40°; C5-C7-C9-C10 -60° | 0.003